Acidities of OB(O)C=CP (calculated, isolated molecules, 298.15 K, from a machine-learned potential, ±1.8 kJ/mol)

ion formed	atom	deprotonation enthalpy (kJ/mol)
[O-]B(O)C=CP	O	1475